Enthalpies of homolysis, calculated (gas phase, 298.15 K, some bonds left out, from a machine-learned potential, ±0.02 eV)

CC(=O)Nc1ncc(S(C)(=O)=O)cc1CCCC1CCCCC1Br:

bond,radicals formed,enthalpy of homolysis (eV)
C-H,CC(=O)Nc1ncc(S(C)(=O)=O)[c]c1CCCC1CCCCC1Br + [H],4.941
C-H,CC(=O)Nc1n[c]c(S(C)(=O)=O)cc1CCCC1CCCCC1Br + [H],4.730
C-N,CC([NH])=O + CS(=O)(=O)c1cn[c]c(CCCC2CCCCC2Br)c1,4.724
C-H,[CH2]S(=O)(=O)c1cnc(NC(C)=O)c(CCCC2CCCCC2Br)c1 + [H],4.512
C-C,CC(=O)Nc1[c]cc(S(C)(=O)=O)cn1 + [CH2]CCC1CCCCC1Br,4.457
C-H,CC(=O)Nc1ncc(S(C)(=O)=O)cc1CCCC1[CH]CCCC1Br + [H],4.347
C-H,CC(=O)Nc1ncc(S(C)(=O)=O)cc1CCCC1C[CH]CCC1Br + [H],4.325
C-H,CC(=O)Nc1ncc(S(C)(=O)=O)cc1CCCC1CC[CH]CC1Br + [H],4.301
N-H,CC(=O)[N]c1ncc(S(C)(=O)=O)cc1CCCC1CCCCC1Br + [H],4.275
C-H,CC(=O)Nc1ncc(S(C)(=O)=O)cc1CC[CH]C1CCCCC1Br + [H],4.265
C-H,[CH2]C(=O)Nc1ncc(S(C)(=O)=O)cc1CCCC1CCCCC1Br + [H],4.263
C-H,CC(=O)Nc1ncc(S(C)(=O)=O)cc1CCCC1CCC[CH]C1Br + [H],4.250
C-H,CC(=O)Nc1ncc(S(C)(=O)=O)cc1CCCC1CCCC[C]1Br + [H],4.209
C-H,CC(=O)Nc1ncc(S(C)(=O)=O)cc1C[CH]CC1CCCCC1Br + [H],4.202
C-H,CC(=O)Nc1ncc(S(C)(=O)=O)cc1[CH]CCC1CCCCC1Br + [H],3.938
C-C,[CH2]Cc1cc(S(C)(=O)=O)cnc1NC(C)=O + [CH2]C1CCCCC1Br,3.924
C-C,[CH3] + CS(=O)(=O)c1cnc(N[C]=O)c(CCCC2CCCCC2Br)c1,3.901
C-C,[CH2]CCc1cc(S(C)(=O)=O)cnc1NC(C)=O + BrC1[CH]CCCC1,3.750
C-N,C[C]=O + CS(=O)(=O)c1cnc([NH])c(CCCC2CCCCC2Br)c1,3.674
C-S,CC(=O)Nc1nc[c]cc1CCCC1CCCCC1Br + C[S](=O)=O,3.644
C-C,[CH2]c1cc(S(C)(=O)=O)cnc1NC(C)=O + [CH2]CC1CCCCC1Br,3.415
C-Br,CC(=O)Nc1ncc(S(C)(=O)=O)cc1CCCC1[CH]CCCC1 + [Br],3.139
C-S,CC(=O)Nc1ncc([S](=O)=O)cc1CCCC1CCCCC1Br + [CH3],3.118

COC(N)C(=O)OCCO:

bond,radicals formed,enthalpy of homolysis (eV)
O-H,COC(N)C(=O)OCC[O] + [H],4.676
N-H,COC([NH])C(=O)OCCO + [H],4.488
C-H,COC(N)C(=O)O[CH]CO + [H],4.355
C-O,COC(N)[C]=O + [O]CCO,4.311
C-H,[CH2]OC(N)C(=O)OCCO + [H],4.223
C-O,[CH2]COC(=O)C(N)OC + [OH],4.167
C-O,COC(N)C([O])=O + [CH2]CO,3.978
C-H,COC(N)C(=O)OC[CH]O + [H],3.964
C-C,[CH2]OC(=O)C(N)OC + [CH2]O,3.818
C-C,CO[CH]N + O=[C]OCCO,3.757
C-O,[CH3] + NC([O])C(=O)OCCO,3.744
C-H,CO[C](N)C(=O)OCCO + [H],3.523
C-N,CO[CH]C(=O)OCCO + [NH2],3.429
C-O,C[O] + N[CH]C(=O)OCCO,3.009

FCC(Br)CCc1cccs1:

bond,radicals formed,enthalpy of homolysis (eV)
C-H,FCC(Br)CCc1cc[c]s1 + [H],5.106
C-H,FCC(Br)CCc1c[c]cs1 + [H],5.000
C-H,FCC(Br)CCc1[c]ccs1 + [H],4.997
C-F,[F] + [CH2]C(Br)CCc1cccs1,4.743
C-C,[CH2]CC(Br)CF + [c]1cccs1,4.712
C-H,FC[C](Br)CCc1cccs1 + [H],4.241
C-H,FCC(Br)[CH]Cc1cccs1 + [H],4.219
C-H,F[CH]C(Br)CCc1cccs1 + [H],4.197
C-C,FC[CH]Br + [CH2]Cc1cccs1,3.963
C-C,[CH2]F + Br[CH]CCc1cccs1,3.936
C-H,FCC(Br)C[CH]c1cccs1 + [H],3.769
C-C,[CH2]C(Br)CF + [CH2]c1cccs1,3.212
C-Br,FC[CH]CCc1cccs1 + [Br],3.112

C#Cc1cccc(S(=O)(=O)NCNC(C)=O)c1:

bond,radicals formed,enthalpy of homolysis (eV)
C-C,[C]#C + CC(=O)NCNS(=O)(=O)c1c[c]ccc1,6.063
C-H,[C]#Cc1cccc(S(=O)(=O)NCNC(C)=O)c1 + [H],5.709
C-H,C#Cc1[c]c(S(=O)(=O)NCNC(C)=O)ccc1 + [H],4.999
C-H,C#Cc1cc[c]c(S(=O)(=O)NCNC(C)=O)c1 + [H],4.975
C-H,C#Cc1[c]ccc(S(=O)(=O)NCNC(C)=O)c1 + [H],4.960
C-H,C#Cc1c[c]cc(S(=O)(=O)NCNC(C)=O)c1 + [H],4.918
N-H,C#Cc1cccc(S(=O)(=O)NC[N]C(C)=O)c1 + [H],4.730
N-H,C#Cc1cccc(S(=O)(=O)[N]CNC(C)=O)c1 + [H],4.676
C-N,C#Cc1cccc(S(=O)(=O)NC[NH])c1 + C[C]=O,4.381
C-H,C#Cc1cccc(S(=O)(=O)NCNC([CH2])=O)c1 + [H],4.274
C-N,C#Cc1cccc(S(=O)(=O)N[CH2])c1 + CC([NH])=O,4.186
C-H,C#Cc1cccc(S(=O)(=O)N[CH]NC(C)=O)c1 + [H],4.115
C-C,C#Cc1cccc(S(=O)(=O)NCN[C]=O)c1 + [CH3],3.960
C-N,C#Cc1cccc(S([NH])(=O)=O)c1 + [CH2]NC(C)=O,3.852
C-S,C#Cc1c[c]ccc1 + CC(=O)NCN[S](=O)=O,3.736
N-S,C#Cc1cccc([S](=O)=O)c1 + CC(=O)NC[NH],3.391

O=C1C=C(c2ccco2)C(=O)O1:

bond,radicals formed,enthalpy of homolysis (eV)
C-C,O=C1[C]=CC(=O)O1 + [c]1ccco1,5.947
C-H,O=C1C=C(c2[c]cco2)C(=O)O1 + [H],5.266
C-H,O=C1C=C(c2c[c]co2)C(=O)O1 + [H],5.232
C-H,O=C1C=C(c2cc[c]o2)C(=O)O1 + [H],5.213
C-H,O=C1[C]=C(c2ccco2)C(=O)O1 + [H],5.210

O=Cc1cccc(C(=O)OCC(=O)O)c1:

bond,radicals formed,enthalpy of homolysis (eV)
C-H,O=Cc1[c]c(C(=O)OCC(=O)O)ccc1 + [H],5.014
C-H,O=Cc1cc[c]c(C(=O)OCC(=O)O)c1 + [H],4.944
C-H,O=Cc1[c]ccc(C(=O)OCC(=O)O)c1 + [H],4.936
C-H,O=Cc1c[c]cc(C(=O)OCC(=O)O)c1 + [H],4.911
O-H,[O]C(=O)COC(=O)c1cccc(C=O)c1 + [H],4.840
C-O,O=[C]COC(=O)c1cccc(C=O)c1 + [OH],4.740
C-C,O=Cc1c[c]ccc1 + O=[C]OCC(=O)O,4.728
C-O,O=[C]c1cccc(C=O)c1 + [O]CC(=O)O,4.410
C-C,[CH]=O + O=C(O)COC(=O)c1c[c]ccc1,4.292
C-H,O=Cc1cccc(C(=O)O[CH]C(=O)O)c1 + [H],4.013
C-H,O=[C]c1cccc(C(=O)OCC(=O)O)c1 + [H],3.957
C-C,[CH2]OC(=O)c1cccc(C=O)c1 + O=[C]O,3.879
C-O,[O]C(=O)c1cccc(C=O)c1 + [CH2]C(=O)O,3.616

CN(CCl)C(=O)CCN:

bond,radicals formed,enthalpy of homolysis (eV)
N-H,CN(CCl)C(=O)CC[NH] + [H],4.384
C-H,CN(CCl)C(=O)[CH]CN + [H],4.160
C-H,CN([CH]Cl)C(=O)CCN + [H],4.153
C-H,[CH2]N(CCl)C(=O)CCN + [H],4.147
C-N,C[N]CCl + NCC[C]=O,4.039
C-N,[CH3] + NCCC(=O)[N]CCl,4.024
C-H,CN(CCl)C(=O)C[CH]N + [H],4.021
C-N,C[N]C(=O)CCN + [CH2]Cl,3.934
C-C,CN([C]=O)CCl + [CH2]CN,3.866
C-N,[CH2]CC(=O)N(C)CCl + [NH2],3.801
C-C,[CH2]C(=O)N(C)CCl + [CH2]N,3.524
C-Cl,[CH2]N(C)C(=O)CCN + [Cl],3.390